Conformers (computed, gas phase, atoms numbered as in the SMILES, hydrogens last, machine-learned potential, ±0.1 kcal/mol):

**CO[C@H]1CCCN[C@H](OC(F)(F)F)SC1**

conformer	shape	energy above the lowest (kcal/mol)
1	C1-O2-C3-C4 76°; N7-C8-O9-C10 94°; C8-O9-C10-F11 -175°	0.00
2	C1-O2-C3-C4 157°; N7-C8-O9-C10 95°; C8-O9-C10-F11 -174°	0.77
3	C1-O2-C3-C4 81°; N7-C8-O9-C10 134°; C8-O9-C10-F11 -63°	2.16
4	C1-O2-C3-C4 159°; N7-C8-O9-C10 137°; C8-O9-C10-F11 176°	2.24
5	C1-O2-C3-C4 166°; N7-C8-O9-C10 133°; C8-O9-C10-F11 59°	2.67

**CN(C)/C=C(/O)CC(C)(C)C**

conformer	shape	energy above the lowest (kcal/mol)
1	C1-N2-C4-C5 114°; C4-C5-O6-H19 0°; C4-C5-C7-C8 103°; C5-C7-C8-C9 -59°	0.00
2	C1-N2-C4-C5 -113°; C4-C5-O6-H19 179°; C4-C5-C7-C8 -104°; C5-C7-C8-C9 -61°	1.01
3	C1-N2-C4-C5 -40°; C4-C5-O6-H19 -1°; C4-C5-C7-C8 -87°; C5-C7-C8-C9 67°	4.77

**CC(=O)OB(O)[C@H]1CC[C@H](OC(=O)c2ccccc2)C1**

conformer	shape	energy above the lowest (kcal/mol)
1	C1-C2-O4-B5 179°; C2-O4-B5-O6 1°; O4-B5-O6-H24 0°; O4-B5-C7-C8 -60°; C9-C10-O11-C12 78°; hydrogen bond O6-H···O3 1.86 Å	0.00
2	C1-C2-O4-B5 156°; C2-O4-B5-O6 154°; O4-B5-O6-H24 -5°; O4-B5-C7-C8 -26°; C9-C10-O11-C12 167°	3.92
3	C1-C2-O4-B5 163°; C2-O4-B5-O6 168°; O4-B5-O6-H24 -3°; O4-B5-C7-C8 93°; C9-C10-O11-C12 79°	4.91
4	C1-C2-O4-B5 160°; C2-O4-B5-O6 165°; O4-B5-O6-H24 175°; O4-B5-C7-C8 97°; C9-C10-O11-C12 165°	4.96

**CC(=O)OB(O)[C@H]1CC[C@@H](OC(=O)c2ccccc2)C1**

conformer	shape	energy above the lowest (kcal/mol)
1	C1-C2-O4-B5 179°; C2-O4-B5-O6 0°; O4-B5-O6-H24 1°; O4-B5-C7-C8 -96°; C9-C10-O11-C12 -173°; hydrogen bond O6-H···O3 1.86 Å	0.00
2	C1-C2-O4-B5 -180°; C2-O4-B5-O6 0°; O4-B5-O6-H24 -1°; O4-B5-C7-C8 84°; C9-C10-O11-C12 -77°; hydrogen bond O6-H···O3 1.86 Å	2.70
3	C1-C2-O4-B5 161°; C2-O4-B5-O6 163°; O4-B5-O6-H24 -3°; O4-B5-C7-C8 -167°; C9-C10-O11-C12 -82°	6.00
4	C1-C2-O4-B5 -157°; C2-O4-B5-O6 -163°; O4-B5-O6-H24 4°; O4-B5-C7-C8 145°; C9-C10-O11-C12 -82°	6.14
5	C1-C2-O4-B5 -176°; C2-O4-B5-O6 -177°; O4-B5-O6-H24 0°; O4-B5-C7-C8 72°; C9-C10-O11-C12 -80°	6.60

**CN(c1ccc2cn[nH]c2n1)c1cccs1**

conformer	shape	energy above the lowest (kcal/mol)
1	C1-N2-C3-C4 -176°; C1-N2-C12-C13 -95°	0.00
2	C1-N2-C3-C4 178°; C1-N2-C12-C13 95°	0.29
3	C1-N2-C3-C4 -180°; C1-N2-C12-C13 -91°	0.35

**COc1cccc(C(=O)Cc2ccccc2)c1**

conformer	shape	energy above the lowest (kcal/mol)
1	C1-O2-C3-C4 179°; C6-C7-C8-O9 177°; C7-C8-C10-C11 74°; C8-C10-C11-C12 47°	0.00
2	C1-O2-C3-C4 179°; C6-C7-C8-O9 -175°; C7-C8-C10-C11 -77°; C8-C10-C11-C12 -46°	0.00
3	C1-O2-C3-C4 177°; C6-C7-C8-O9 -5°; C7-C8-C10-C11 71°; C8-C10-C11-C12 45°	0.34
4	C1-O2-C3-C4 -179°; C6-C7-C8-O9 10°; C7-C8-C10-C11 -74°; C8-C10-C11-C12 136°	0.35
5	C1-O2-C3-C4 -1°; C6-C7-C8-O9 2°; C7-C8-C10-C11 -78°; C8-C10-C11-C12 -50°	0.79